Relaxed molecules: computed positions (pm); atoms in the order of the SMILES, hydrogens last

**CC(=O)N/C=C/C=C/C=C/C(C)(C)C**

33
CC(=O)N/C=C/C=C/C=C/C(C)(C)C
C 152.7 20.4 -708.1
C 138.9 -55.8 -578.9
O 164.1 -174.2 -569.9
N 97.6 18.6 -471.2
C 82.8 -35.1 -343.9
C 43.0 36.3 -237.3
C 28.0 -21.7 -106.2
C -11.6 47.1 2.9
C -26.5 -12.5 133.9
C -65.9 56.2 242.2
C -84.6 3.2 381.8
C -53.4 -145.5 392.4
C 7.6 81.4 475.9
C -230.1 27.6 423.4
H 258.5 29.6 -731.7
H 105.7 -37.2 -787.4
H 108.5 119.7 -704.1
H 78.1 116.2 -484.7
H 106.2 -140.4 -338.9
H 20.6 142.0 -248.3
H 50.4 -127.5 -96.6
H -34.2 152.9 -6.1
H -4.0 -118.3 141.6
H -87.6 162.2 230.3
H 50.2 -166.2 365.2
H -118.4 -204.3 327.5
H -68.6 -179.3 494.9
H -7.9 49.9 579.1
H -12.4 188.5 469.8
H 112.1 64.9 449.9
H -298.5 -28.1 359.4
H -245.8 -4.0 526.7
H -255.3 133.5 416.3

**C=C[C@@H](Cl)O/C=C\c1ccc(N)cc1**

26
C=C[C@@H](Cl)O/C=C\c1ccc(N)cc1
C -41.1 86.1 -360.4
C -124.4 186.0 -332.9
C -149.6 237.2 -195.3
Cl -329.2 240.2 -166.5
O -86.5 158.2 -101.5
C -78.0 212.6 24.2
C -29.1 145.6 129.0
C 20.4 8.5 137.7
C 79.4 -33.1 257.6
C 128.7 -161.5 274.2
C 120.3 -254.1 170.1
N 164.1 -385.5 187.8
C 60.8 -214.3 50.3
C 11.9 -85.6 34.2
H 13.8 35.3 -282.5
H -26.3 54.0 -462.5
H -179.1 236.9 -411.0
H -120.3 341.8 -184.7
H -112.6 314.6 33.0
H -25.5 203.1 220.6
H 86.8 37.1 339.7
H 173.4 -190.5 368.4
H 235.3 -396.3 258.1
H 189.6 -432.4 102.5
H 52.0 -285.5 -30.8
H -34.7 -58.4 -59.2